Effects of one substituent, calculated (isolated molecules, 298.15 K, ±0.5 kcal/mol)

**Bond dissociation enthalpy**

substituent: molecule | product | bond dissociation enthalpy (kcal/mol)
formyl: O=CC1CCCCC1 (formylcyclohexane) | O=C[C]1CCCCC1 + [H] | 86.6
ethynyl: C#CC1CCCCC1 (ethynylcyclohexane) | C#C[C]1CCCCC1 + [H] | 87.3
phenyl: c1ccc(C2CCCCC2)cc1 (phenylcyclohexane) | c1ccc([C]2CCCCC2)cc1 + [H] | 88.5
methoxycarbonyl: COC(=O)C1CCCCC1 (methoxycarbonylcyclohexane) | COC(=O)[C]1CCCCC1 + [H] | 91.0
nitro: O=[N+]([O-])C1CCCCC1 (nitrocyclohexane) | O=[N+]([O-])[C]1CCCCC1 + [H] | 94.3
acetamido: CC(=O)NC1CCCCC1 (acetamidocyclohexane) | CC(=O)N[C]1CCCCC1 + [H] | 95.3
cyclopropyl: C1CCC(C2CC2)CC1 (cyclopropylcyclohexane) | C1CC[C](C2CC2)CC1 + [H] | 96.3
isopropyl: CC(C)C1CCCCC1 (isopropylcyclohexane) | CC(C)[C]1CCCCC1 + [H] | 96.8
methylsulfonyl: CS(=O)(=O)C1CCCCC1 (methylsulfonylcyclohexane) | CS(=O)(=O)[C]1CCCCC1 + [H] | 97.3
ethyl: CCC1CCCCC1 (ethylcyclohexane) | CC[C]1CCCCC1 + [H] | 97.3
hydroxymethyl: OCC1CCCCC1 (hydroxymethylcyclohexane) | OC[C]1CCCCC1 + [H] | 97.5
fluoro: FC1CCCCC1 (fluorocyclohexane) | F[C]1CCCCC1 + [H] | 98.3

substituent: molecule | product | bond dissociation enthalpy (kcal/mol)
aminomethyl: C#CC(N)C(=O)NCCN | C#C[C](N)C(=O)NCCN + [H] | 71.0
acetamido: C#CC(N)C(=O)NCNC(C)=O | C#C[C](N)C(=O)NCNC(C)=O + [H] | 71.1
hydroxymethyl: C#CC(N)C(=O)NCCO | C#C[C](N)C(=O)NCCO + [H] | 71.2
nitro: C#CC(N)C(=O)NC[N+](=O)[O-] | C#C[C](N)C(=O)NC[N+](=O)[O-] + [H] | 71.2
trifluoromethyl: C#CC(N)C(=O)NCC(F)(F)F | C#C[C](N)C(=O)NCC(F)(F)F + [H] | 71.4
methylthio: C#CC(N)C(=O)NCSC | C#C[C](N)C(=O)NCSC + [H] | 71.4
cyano: C#CC(N)C(=O)NCC#N | C#C[C](N)C(=O)NCC#N + [H] | 71.5
tert-butyl: C#CC(N)C(=O)NCC(C)(C)C | C#C[C](N)C(=O)NCC(C)(C)C + [H] | 71.6
ethynyl: C#CCNC(=O)C(N)C#C | C#CCNC(=O)[C](N)C#C + [H] | 71.6
methoxymethyl: C#CC(N)C(=O)NCCOC | C#C[C](N)C(=O)NCCOC + [H] | 71.8
benzyl: C#CC(N)C(=O)NCCc1ccccc1 | C#C[C](N)C(=O)NCCc1ccccc1 + [H] | 71.9
carboxy: C#CC(N)C(=O)NCC(=O)O | C#C[C](N)C(=O)NCC(=O)O + [H] | 73.2

**Proton affinity**

substituent: molecule | product | proton affinity (kcal/mol)
fluoro: C#Cc1ccnc(F)n1 | C#Cc1ccnc(F)[nH+]1 | 205.0
trifluoromethyl: C#Cc1ccnc(C(F)(F)F)n1 | C#Cc1ccnc(C(F)(F)F)[nH+]1 | 205.6
chloro: C#Cc1ccnc(Cl)n1 | C#Cc1ccnc(Cl)[nH+]1 | 209.5
H: C#Cc1ccncn1 | C#Cc1ccnc[nH+]1 | 213.4
hydroxy: C#Cc1ccnc(O)n1 | C#Cc1ccnc(O)[nH+]1 | 215.8
acetoxy: C#Cc1ccnc(OC(C)=O)n1 | C#Cc1ccnc(OC(C)=O)[nH+]1 | 219.0
methoxycarbonyl: C#Cc1ccnc(C(=O)OC)n1 | C#Cc1ccnc(C(=O)OC)[nH+]1 | 219.7
hydroxymethyl: C#Cc1ccnc(CO)n1 | C#Cc1ccnc(CO)[nH+]1 | 220.9
isopropyl: C#Cc1ccnc(C(C)C)n1 | C#Cc1ccnc(C(C)C)[nH+]1 | 221.0
tert-butyl: C#Cc1ccnc(C(C)(C)C)n1 | C#Cc1ccnc(C(C)(C)C)[nH+]1 | 222.8
dimethylamino: C#Cc1ccnc(N(C)C)n1 | C#Cc1ccnc(N(C)C)[nH+]1 | 226.9
aminomethyl: C#Cc1ccnc(CN)n1 | C#Cc1ccnc(CN)[nH+]1 | 227.1